Enthalpies of homolysis, calculated (gas phase, 298.15 K, ±0.5 kcal/mol):

CCc1ccc(C(F)(F)F)nc1:

{"bond": "C-C", "radicals_formed": "[CH3] + [CH2]c1ccc(C(F)(F)F)nc1", "enthalpy_of_homolysis_kcal_per_mol": 78.1}
{"bond": "C-C", "radicals_formed": "[CH2]C + FC(F)(F)c1cc[c]cn1", "enthalpy_of_homolysis_kcal_per_mol": 104.0}
{"bond": "C-C", "radicals_formed": "CCc1cc[c]nc1 + F[C](F)F", "enthalpy_of_homolysis_kcal_per_mol": 104.9}
{"bond": "C-F", "radicals_formed": "CCc1ccc([C](F)F)nc1 + [F]", "enthalpy_of_homolysis_kcal_per_mol": 119.4}
{"bond": "C-H", "radicals_formed": "[CH2]Cc1ccc(C(F)(F)F)nc1 + [H]", "enthalpy_of_homolysis_kcal_per_mol": 102.0}
{"bond": "C-H", "radicals_formed": "C[CH]c1ccc(C(F)(F)F)nc1 + [H]", "enthalpy_of_homolysis_kcal_per_mol": 87.8}
{"bond": "C-H", "radicals_formed": "CCc1[c]cc(C(F)(F)F)nc1 + [H]", "enthalpy_of_homolysis_kcal_per_mol": 112.5}
{"bond": "C-H", "radicals_formed": "CCc1c[c]c(C(F)(F)F)nc1 + [H]", "enthalpy_of_homolysis_kcal_per_mol": 114.1}
{"bond": "C-H", "radicals_formed": "CCc1[c]nc(C(F)(F)F)cc1 + [H]", "enthalpy_of_homolysis_kcal_per_mol": 107.7}

CCc1ccc(C)cn1:

{"bond": "C-C", "radicals_formed": "[CH3] + [CH2]c1ccc(C)cn1", "enthalpy_of_homolysis_kcal_per_mol": 78.6}
{"bond": "C-C", "radicals_formed": "[CH2]C + Cc1cc[c]nc1", "enthalpy_of_homolysis_kcal_per_mol": 98.8}
{"bond": "C-C", "radicals_formed": "CCc1cc[c]cn1 + [CH3]", "enthalpy_of_homolysis_kcal_per_mol": 104.0}
{"bond": "C-H", "radicals_formed": "[CH2]Cc1ccc(C)cn1 + [H]", "enthalpy_of_homolysis_kcal_per_mol": 101.8}
{"bond": "C-H", "radicals_formed": "C[CH]c1ccc(C)cn1 + [H]", "enthalpy_of_homolysis_kcal_per_mol": 87.3}
{"bond": "C-H", "radicals_formed": "CCc1[c]cc(C)cn1 + [H]", "enthalpy_of_homolysis_kcal_per_mol": 112.4}
{"bond": "C-H", "radicals_formed": "CCc1c[c]c(C)cn1 + [H]", "enthalpy_of_homolysis_kcal_per_mol": 111.4}
{"bond": "C-H", "radicals_formed": "[CH2]c1ccc(CC)nc1 + [H]", "enthalpy_of_homolysis_kcal_per_mol": 89.6}
{"bond": "C-H", "radicals_formed": "CCc1ccc(C)[c]n1 + [H]", "enthalpy_of_homolysis_kcal_per_mol": 106.4}

CCc1ccc(C2CC2)cn1:

{"bond": "C-C", "radicals_formed": "[CH3] + [CH2]c1ccc(C2CC2)cn1", "enthalpy_of_homolysis_kcal_per_mol": 77.9}
{"bond": "C-C", "radicals_formed": "[CH2]C + [c]1ccc(C2CC2)cn1", "enthalpy_of_homolysis_kcal_per_mol": 98.6}
{"bond": "C-C", "radicals_formed": "CCc1cc[c]cn1 + [CH]1CC1", "enthalpy_of_homolysis_kcal_per_mol": 113.0}
{"bond": "C-H", "radicals_formed": "[CH2]Cc1ccc(C2CC2)cn1 + [H]", "enthalpy_of_homolysis_kcal_per_mol": 101.8}
{"bond": "C-H", "radicals_formed": "C[CH]c1ccc(C2CC2)cn1 + [H]", "enthalpy_of_homolysis_kcal_per_mol": 86.7}
{"bond": "C-H", "radicals_formed": "CCc1[c]cc(C2CC2)cn1 + [H]", "enthalpy_of_homolysis_kcal_per_mol": 112.0}
{"bond": "C-H", "radicals_formed": "CCc1c[c]c(C2CC2)cn1 + [H]", "enthalpy_of_homolysis_kcal_per_mol": 110.8}
{"bond": "C-H", "radicals_formed": "CCc1ccc([C]2CC2)cn1 + [H]", "enthalpy_of_homolysis_kcal_per_mol": 97.5}
{"bond": "C-H", "radicals_formed": "CCc1ccc(C2[CH]C2)cn1 + [H]", "enthalpy_of_homolysis_kcal_per_mol": 107.9}
{"bond": "C-H", "radicals_formed": "CCc1ccc(C2CC2)[c]n1 + [H]", "enthalpy_of_homolysis_kcal_per_mol": 105.3}

CCc1ccc(C2CC2)nc1:

{"bond": "C-C", "radicals_formed": "[CH3] + [CH2]c1ccc(C2CC2)nc1", "enthalpy_of_homolysis_kcal_per_mol": 77.3}
{"bond": "C-C", "radicals_formed": "[CH2]C + [c]1ccc(C2CC2)nc1", "enthalpy_of_homolysis_kcal_per_mol": 103.2}
{"bond": "C-C", "radicals_formed": "CCc1cc[c]nc1 + [CH]1CC1", "enthalpy_of_homolysis_kcal_per_mol": 110.8}
{"bond": "C-H", "radicals_formed": "[CH2]Cc1ccc(C2CC2)nc1 + [H]", "enthalpy_of_homolysis_kcal_per_mol": 101.6}
{"bond": "C-H", "radicals_formed": "C[CH]c1ccc(C2CC2)nc1 + [H]", "enthalpy_of_homolysis_kcal_per_mol": 87.1}
{"bond": "C-H", "radicals_formed": "CCc1[c]cc(C2CC2)nc1 + [H]", "enthalpy_of_homolysis_kcal_per_mol": 111.6}
{"bond": "C-H", "radicals_formed": "CCc1c[c]c(C2CC2)nc1 + [H]", "enthalpy_of_homolysis_kcal_per_mol": 112.7}
{"bond": "C-H", "radicals_formed": "CCc1ccc([C]2CC2)nc1 + [H]", "enthalpy_of_homolysis_kcal_per_mol": 101.1}
{"bond": "C-H", "radicals_formed": "CCc1ccc(C2[CH]C2)nc1 + [H]", "enthalpy_of_homolysis_kcal_per_mol": 108.8}
{"bond": "C-H", "radicals_formed": "CCc1[c]nc(C2CC2)cc1 + [H]", "enthalpy_of_homolysis_kcal_per_mol": 106.5}

CCc1ccc(CN)nc1:

{"bond": "C-C", "radicals_formed": "[CH3] + [CH2]c1ccc(CN)nc1", "enthalpy_of_homolysis_kcal_per_mol": 77.9}
{"bond": "C-C", "radicals_formed": "[CH2]C + NCc1cc[c]cn1", "enthalpy_of_homolysis_kcal_per_mol": 103.2}
{"bond": "C-C", "radicals_formed": "CCc1cc[c]nc1 + [CH2]N", "enthalpy_of_homolysis_kcal_per_mol": 92.3}
{"bond": "C-N", "radicals_formed": "[CH2]c1ccc(CC)cn1 + [NH2]", "enthalpy_of_homolysis_kcal_per_mol": 74.7}
{"bond": "C-H", "radicals_formed": "[CH2]Cc1ccc(CN)nc1 + [H]", "enthalpy_of_homolysis_kcal_per_mol": 101.6}
{"bond": "C-H", "radicals_formed": "C[CH]c1ccc(CN)nc1 + [H]", "enthalpy_of_homolysis_kcal_per_mol": 88.1}
{"bond": "C-H", "radicals_formed": "CCc1[c]cc(CN)nc1 + [H]", "enthalpy_of_homolysis_kcal_per_mol": 111.5}
{"bond": "C-H", "radicals_formed": "CCc1c[c]c(CN)nc1 + [H]", "enthalpy_of_homolysis_kcal_per_mol": 112.6}
{"bond": "C-H", "radicals_formed": "CCc1ccc([CH]N)nc1 + [H]", "enthalpy_of_homolysis_kcal_per_mol": 80.9}
{"bond": "N-H", "radicals_formed": "CCc1ccc(C[NH])nc1 + [H]", "enthalpy_of_homolysis_kcal_per_mol": 99.8}
{"bond": "C-H", "radicals_formed": "CCc1[c]nc(CN)cc1 + [H]", "enthalpy_of_homolysis_kcal_per_mol": 106.5}